Relaxed molecules, calculated positions (Å). Atoms in the order of the SMILES, hydrogens last

O=C(/C=C\CO)Cc1ccc([N+](=O)[O-])cc1:

{"atoms": ["O", "C", "C", "C", "C", "O", "C", "C", "C", "C", "C", "N", "O", "O", "C", "C", "H", "H", "H", "H", "H", "H", "H", "H", "H", "H", "H"],
 "positions": [[-2.59, -0.322, 1.148], [-1.614, -0.893, 0.688], [-1.516, -1.336, -0.716], [-2.328, -0.922, -1.701], [-3.482, 0.036, -1.549], [-4.558, -0.515, -0.82], [-0.395, -1.154, 1.555], [0.779, -0.346, 1.065], [1.901, -0.96, 0.512], [2.967, -0.203, 0.041], [2.888, 1.175, 0.134], [4.01, 1.983, -0.361], [3.928, 3.197, -0.243], [4.957, 1.392, -0.858], [1.787, 1.82, 0.676], [0.732, 1.049, 1.139], [-0.701, -2.011, -0.949], [-2.135, -1.31, -2.696], [-3.123, 0.957, -1.078], [-3.873, 0.29, -2.531], [-4.246, -0.552, 0.093], [-0.154, -2.218, 1.517], [-0.654, -0.887, 2.578], [1.947, -2.039, 0.452], [3.844, -0.662, -0.387], [1.77, 2.897, 0.728], [-0.138, 1.531, 1.564]]}

Bonds of each atom but hydrogen, with their lengths:
O1: C2 1.221
C2: O1 1.221, C3 1.475, C7 1.518
C3: C2 1.475, C4 1.342, H17 1.084
C4: C3 1.342, C5 1.508, H18 1.085
C5: C4 1.508, O6 1.412, H19 1.095, H20 1.087
O6: C5 1.412, H21 0.966
C7: C2 1.518, C8 1.507, H22 1.092, H23 1.089
C8: C7 1.507, C9 1.393, C16 1.398
C9: C8 1.393, C10 1.390, H24 1.082
C10: C9 1.390, C11 1.383, H25 1.078
C11: C10 1.383, N12 1.469, C15 1.386
N12: C11 1.469, O13 1.222, O14 1.222
O13: N12 1.222
O14: N12 1.222
C15: C11 1.386, C16 1.386, H26 1.078
C16: C8 1.398, C15 1.386, H27 1.082

Double bonds: O1=C2, C3=C4, N12=O13
Aromatic bonds: C8:C9, C8:C16, C9:C10, C10:C11, C11:C15, C15:C16

Angles: O1–C2–C3 124°, O1–C2–C7 120°, C3–C2–C7 116°, C2–C3–C4 124°, C3–C4–C5 126°, C4–C5–O6 113°, C2–C7–C8 110°, C7–C8–C9 121°, C7–C8–C16 119°, C9–C8–C16 119°, C8–C9–C10 121°, C9–C10–C11 118°, C10–C11–N12 119°, C10–C11–C15 122°, N12–C11–C15 119°, C11–N12–O13 118°, C11–N12–O14 118°, O13–N12–O14 125°, C11–C15–C16 118°, C8–C16–C15 121°

CCOC(=O)CBr:

{"atoms": ["C", "C", "O", "C", "O", "C", "Br", "H", "H", "H", "H", "H", "H", "H"],
 "positions": [[-1.521, -0.89, -0.96], [-0.243, -1.391, -0.332], [0.253, -0.443, 0.636], [0.941, 0.586, 0.132], [1.235, 0.722, -1.027], [1.304, 1.57, 1.21], [-0.207, 2.753, 1.498], [-2.272, -0.7, -0.196], [-1.34, 0.026, -1.517], [-1.908, -1.64, -1.649], [-0.405, -2.298, 0.243], [0.529, -1.564, -1.078], [2.132, 2.187, 0.886], [1.501, 1.08, 2.156]]}

Bonds of each atom but hydrogen, with their lengths:
C1: C2 1.510, H8 1.088, H9 1.087, H10 1.089
C2: C1 1.510, O3 1.443, H11 1.086, H12 1.087
O3: C2 1.443, C4 1.336
C4: O3 1.336, O5 1.203, C6 1.504
O5: C4 1.203
C6: C4 1.504, Br7 1.941, H13 1.082, H14 1.083
Br7: C6 1.941

Double bond: C4=O5

Angles: C1–C2–O3 111°, C2–O3–C4 115°, O3–C4–O5 125°, O3–C4–C6 111°, O5–C4–C6 124°, C4–C6–Br7 108°

N[C@](O)(CB(O)O)Cc1ccccc1:

{"atoms": ["N", "C", "O", "C", "B", "O", "O", "C", "C", "C", "C", "C", "C", "C", "H", "H", "H", "H", "H", "H", "H", "H", "H", "H", "H", "H", "H", "H"],
 "positions": [[-1.38, 0.365, 1.566], [-0.474, 1.006, 0.652], [0.879, 1.055, 1.166], [-0.886, 2.457, 0.452], [0.077, 3.336, -0.446], [1.422, 3.145, -0.492], [-0.473, 4.341, -1.186], [-0.483, 0.244, -0.685], [-0.042, -1.186, -0.552], [1.309, -1.528, -0.652], [1.729, -2.844, -0.477], [0.799, -3.841, -0.204], [-0.551, -3.516, -0.115], [-0.966, -2.2, -0.287], [-1.373, 0.85, 2.454], [-1.118, -0.599, 1.732], [1.194, 0.149, 1.245], [-1.902, 2.479, 0.06], [-0.93, 2.927, 1.441], [1.657, 2.413, 0.096], [0.202, 4.835, -1.654], [-1.497, 0.289, -1.082], [0.178, 0.77, -1.374], [2.034, -0.758, -0.887], [2.778, -3.089, -0.564], [1.122, -4.863, -0.073], [-1.28, -4.287, 0.086], [-2.017, -1.952, -0.22]]}

Bonds of each atom but hydrogen, with their lengths:
N1: C2 1.438, H15 1.012, H16 1.013
C2: N1 1.438, O3 1.448, C4 1.522, C8 1.539
O3: C2 1.448, H17 0.962
C4: C2 1.522, B5 1.583, H18 1.089, H19 1.096
B5: C4 1.583, O6 1.359, O7 1.364
O6: B5 1.359, H20 0.968
O7: B5 1.364, H21 0.958
C8: C2 1.539, C9 1.502, H22 1.090, H23 1.090
C9: C8 1.502, C10 1.397, C14 1.397
C10: C9 1.397, C11 1.392, H24 1.083
C11: C10 1.392, C12 1.390, H25 1.081
C12: C11 1.390, C13 1.391, H26 1.080
C13: C12 1.391, C14 1.391, H27 1.080
C14: C9 1.397, C13 1.391, H28 1.082

Aromatic bonds: C9:C10, C9:C14, C10:C11, C11:C12, C12:C13, C13:C14

Angles: N1–C2–O3 112°, N1–C2–C4 110°, N1–C2–C8 109°, O3–C2–C4 106°, O3–C2–C8 109°, C4–C2–C8 111°, C2–C4–B5 116°, C4–B5–O6 123°, C4–B5–O7 118°, O6–B5–O7 119°, C2–C8–C9 113°, C8–C9–C10 121°, C8–C9–C14 121°, C10–C9–C14 118°, C9–C10–C11 121°, C10–C11–C12 120°, C11–C12–C13 120°, C12–C13–C14 120°, C9–C14–C13 121°

CSc1ncccc1CC(=O)O:

{"atoms": ["C", "S", "C", "N", "C", "C", "C", "C", "C", "C", "O", "O", "H", "H", "H", "H", "H", "H", "H", "H", "H"],
 "positions": [[2.097, 2.136, -1.257], [1.315, 1.451, 0.207], [0.551, 0.017, -0.473], [0.741, -0.253, -1.758], [0.152, -1.347, -2.258], [-0.634, -2.202, -1.507], [-0.822, -1.904, -0.159], [-0.229, -0.781, 0.387], [-0.422, -0.405, 1.822], [-1.437, 0.702, 2.004], [-2.273, 1.03, 1.208], [-1.317, 1.269, 3.222], [2.816, 1.435, -1.668], [1.35, 2.374, -2.007], [2.598, 3.041, -0.923], [0.326, -1.536, -3.309], [-1.087, -3.072, -1.958], [-1.433, -2.543, 0.465], [-0.791, -1.259, 2.391], [0.511, -0.094, 2.291], [-2.009, 1.94, 3.277]]}

Bonds of each atom but hydrogen, with their lengths:
C1: S2 1.796, H13 1.085, H14 1.085, H15 1.087
S2: C1 1.796, C3 1.761
C3: S2 1.761, N4 1.327, C8 1.409
N4: C3 1.327, C5 1.339
C5: N4 1.339, C6 1.383, H16 1.082
C6: C5 1.383, C7 1.393, H17 1.080
C7: C6 1.393, C8 1.382, H18 1.082
C8: C3 1.409, C7 1.382, C9 1.496
C9: C8 1.496, C10 1.513, H19 1.091, H20 1.090
C10: C9 1.513, O11 1.200, O12 1.349
O11: C10 1.200
O12: C10 1.349, H21 0.965

Double bond: C10=O11
Aromatic bonds: C3:N4, C3:C8, N4:C5, C5:C6, C6:C7, C7:C8

Angles: C1–S2–C3 101°, S2–C3–N4 119°, S2–C3–C8 118°, N4–C3–C8 124°, C3–N4–C5 118°, N4–C5–C6 124°, C5–C6–C7 118°, C6–C7–C8 120°, C3–C8–C7 117°, C3–C8–C9 121°, C7–C8–C9 122°, C8–C9–C10 113°, C9–C10–O11 126°, C9–C10–O12 111°, O11–C10–O12 123°